# Electron affinities of radicals, calculated (gas phase, 298.15 K, from a machine-learned potential, ±0.5 kcal/mol)

radical	anion	electron affinity (kcal/mol)
CC(C)C1C=C([CH]C#N)C1	CC(C)C1C=C([CH-]C#N)C1	42.0
[NH]C1CN(O)CCO1	[NH-]C1CN(O)CCO1	32.5
NC1CN([O])CCO1	NC1CN([O-])CCO1	21.1